Effects of one substituent (calculated, gas phase, 298.15 K, ±0.02 eV):

**Bond dissociation enthalpy**

| substituent | molecule | product | bond dissociation enthalpy (eV) |
| --- | --- | --- | --- |
| methoxycarbonyl | COC(=O)C(Br)CCN | COC(=O)C(Br)[CH]CN + [H] | 4.186 |
| cyclobutyl | NCCC(Br)C1CCC1 | NC[CH]C(Br)C1CCC1 + [H] | 4.186 |
| H | NCCCBr | NC[CH]CBr + [H] | 4.193 |
| methyl | CC(Br)CCN | CC(Br)[CH]CN + [H] | 4.195 |
| methoxymethyl | COCC(Br)CCN | COCC(Br)[CH]CN + [H] | 4.203 |
| propynyl | CC#CC(Br)CCN | CC#CC(Br)[CH]CN + [H] | 4.249 |
| carboxy | NCCC(Br)C(=O)O | NC[CH]C(Br)C(=O)O + [H] | 4.249 |

| substituent | molecule | product | bond dissociation enthalpy (eV) |
| --- | --- | --- | --- |
| methylthio | CSCC(N)CSC | CS[CH]C(N)CSC + [H] | 4.006 |
| acetamido | CSCC(N)CNC(C)=O | CS[CH]C(N)CNC(C)=O + [H] | 4.016 |
| methylsulfonyl | CSCC(N)CS(C)(=O)=O | CS[CH]C(N)CS(C)(=O)=O + [H] | 4.025 |
| bromo | CSCC(N)CBr | CS[CH]C(N)CBr + [H] | 4.028 |
| mercapto | CSCC(N)CS | CS[CH]C(N)CS + [H] | 4.043 |
| hydroxy | CSCC(N)CO | CS[CH]C(N)CO + [H] | 4.046 |
| cyano | CSCC(N)CC#N | CS[CH]C(N)CC#N + [H] | 4.050 |
| methyl | CCC(N)CSC | CCC(N)[CH]SC + [H] | 4.069 |
| ethyl | CCCC(N)CSC | CCCC(N)[CH]SC + [H] | 4.076 |
| methoxy | COCC(N)CSC | COCC(N)[CH]SC + [H] | 4.080 |
| chloro | CSCC(N)CCl | CS[CH]C(N)CCl + [H] | 4.091 |
| acetyl | CSCC(N)CC(C)=O | CS[CH]C(N)CC(C)=O + [H] | 4.156 |

**Loss of water**

| substituent | molecule | product | reaction enthalpy (eV) |
| --- | --- | --- | --- |
| methoxy | COC(CO)CCC#N | C=C(CCC#N)OC + O | 0.138 |
| isopropenyl | C=C(C)C(CO)CCC#N | C=C(C)C(=C)CCC#N + O | 0.242 |
| 4-aminophenyl | N#CCCC(CO)c1ccc(N)cc1 | C=C(CCC#N)c1ccc(N)cc1 + O | 0.311 |
| methyl | CC(CO)CCC#N | C=C(C)CCC#N + O | 0.317 |
| dihydroxyboryl | N#CCCC(CO)B(O)O | C=C(CCC#N)B(O)O + O | 0.334 |
| H | N#CCCCCO | C=CCCC#N + O | 0.401 |